# Computed enthalpies of isomers (isolated molecules, 298.15 K)

## C8H13BO4 (±0.02 eV)

| isomer | relative enthalpy (eV) |
| --- | --- |
| O=C(CCC(=O)C1CCC1)B(O)O | 0.000 |
| O=C(/C=C/[C@@H](O)C1CCC1)B(O)O | 0.646 |

## C9H8O (±0.009 eV)

| isomer | relative enthalpy (eV) |
| --- | --- |
| C#C[C@@H](C=O)/C=C/C#CC | 0.000 |
| C#C[C@@H](C=O)/C=C\C#CC | 0.015 |

## C5H6O2 (±0.014 eV)

| isomer | relative enthalpy (eV) |
| --- | --- |
| O=C[C@@H]1C=COC1 | 0.000 |
| C#CCCOC=O | 0.474 |
| C#CCOCC=O | 1.558 |

## C13H15N5O (±0.013 eV)

| isomer | relative enthalpy (eV) |
| --- | --- |
| O[C@@]12CCC[C@H](/C=N/c3nc4nccnc4[nH]3)[C@@H]1C2 | 0.000 |
| O[C@@]12CCC[C@@H](/C=N/c3nc4nccnc4[nH]3)[C@@H]1C2 | 0.008 |
| O[C@@]12CCC[C@H](/C=N/c3nc4nccnc4[nH]3)[C@H]1C2 | 1.254 |
| O[C@@]12CCC[C@@H](/C=N/c3nc4nccnc4[nH]3)[C@H]1C2 | 1.303 |

## C8H16NO2P (±0.01 eV)

| isomer | relative enthalpy (eV) |
| --- | --- |
| CO/C(CP(C)C)=N/CC(C)=O | 0.000 |
| CO/C(CP(C)C)=N\CC(C)=O | 0.150 |

## C9H15O2P (±0.02 eV)

| isomer | relative enthalpy (eV) |
| --- | --- |
| CC(=O)[C@@H]1CC[C@@H](P(C)C)C1=O | 0.000 |
| COC(=O)[C@@H]1CCC=C1P(C)C | 0.356 |
| C=CCCC(=O)/C=C(\O)P(C)C | 0.930 |
| CP(C)[C@@H](CO)Cc1ccco1 | 0.969 |
| CP(C)C(=O)CCC(=O)C1CC1 | 1.031 |
| CP(C)/C(O)=C/C(=O)CC1CC1 | 1.219 |
| CC(=O)O/C=C(\C1CC1)P(C)C | 1.293 |
| C#CCC(=O)O[C@@H](C)CP(C)C | 1.597 |
| C=C[C@@H](O/C=C/P(C)C)C(C)=O | 1.682 |
| CP(C)[C@@H](O)/C=C/C(=O)C1CC1 | 1.699 |
| C=C(CO/C=C/P(C)C)[C@@H]1CO1 | 2.910 |
| C=CO[C@@H](/C=C\P(C)C)[C@H]1CO1 | 2.990 |

## C10H18OS (±0.01 eV)

| isomer | relative enthalpy (eV) |
| --- | --- |
| CO[C@@H]1C[C@H]2CCCC[C@@H]2CS1 | 0.000 |
| CO[C@@H]1C[C@@H]2CCCC[C@@H]2CS1 | 0.197 |
| CO[C@@H]1C[C@H]2CCCC[C@H]2CS1 | 0.238 |
| CO[C@@H]1C[C@@H]2CCCC[C@H]2CS1 | 0.255 |

## C10H20ClN5O5S (±0.014 eV)

| isomer | relative enthalpy (eV) |
| --- | --- |
| NN[C@@H]1CCN[C@@](Cl)(S(=O)(=O)[C@H]2C[C@@H](NO)C[C@@H]2[N+](=O)[O-])C1 | 0.000 |
| NN[C@@H]1CCN[C@@](Cl)(S(=O)(=O)[C@@H]2C[C@H](NO)C[C@@H]2[N+](=O)[O-])C1 | 0.373 |
| NN[C@@H]1CCN[C@@](Cl)(S(=O)(=O)[C@H]2C[C@@H](NO)C[C@H]2[N+](=O)[O-])C1 | 0.392 |